# Conformers (calculated, gas phase, atoms numbered as in the SMILES, hydrogens last, machine-learned potential, ±0.4 kJ/mol)

## CC[C@@H](O)[C@H](c1nc[nH]n1)[C@@H](C)[C@]12CCCC[C@@H]1CCCC2

| conformer | shape | ΔE (kJ/mol) |
| --- | --- | --- |
| 1 | C1-C2-C3-O4 62°; C2-C3-O4-H29 76°; C2-C3-C5-C6 -56°; C3-C5-C6-N7 119°; C3-C5-C11-C12 170°; C11 on C13 axial; C22 on C13 equatorial; C19 on C18 equatorial; C11 on C13 axial; C14 on C13 equatorial; C17 on C18 equatorial; hydrogen bond O4-H···N10 2.08 Å | 0.0 |
| 2 | C1-C2-C3-O4 62°; C2-C3-O4-H29 73°; C2-C3-C5-C6 -58°; C3-C5-C6-N7 122°; C3-C5-C11-C12 91°; C11 on C13 axial; C22 on C13 equatorial; C19 on C18 equatorial; C11 on C13 axial; C14 on C13 equatorial; C17 on C18 equatorial; hydrogen bond O4-H···N10 2.11 Å | 2.1 |
| 3 | C1-C2-C3-O4 -51°; C2-C3-O4-H29 85°; C2-C3-C5-C6 -61°; C3-C5-C6-N7 -59°; C3-C5-C11-C12 169°; C11 on C13 axial; C22 on C13 equatorial; C19 on C18 equatorial; C11 on C13 axial; C14 on C13 equatorial; C17 on C18 equatorial; hydrogen bond O4-H···N7 2.04 Å | 4.8 |
| 4 | C1-C2-C3-O4 142°; C2-C3-O4-H29 166°; C2-C3-C5-C6 -180°; C3-C5-C6-N7 -64°; C3-C5-C11-C12 73°; C11 on C13 axial; C22 on C13 equatorial; C19 on C18 equatorial; C11 on C13 axial; C14 on C13 equatorial; C17 on C18 equatorial | 7.4 |
| 5 | C1-C2-C3-O4 -61°; C2-C3-O4-H29 -68°; C2-C3-C5-C6 -178°; C3-C5-C6-N7 118°; C3-C5-C11-C12 68°; C11 on C13 axial; C22 on C13 equatorial; C19 on C18 equatorial; C11 on C13 axial; C14 on C13 equatorial; C17 on C18 equatorial | 8.6 |

## CC(C)(C)[C@@H](N)Cc1ccco1

| conformer | shape | ΔE (kJ/mol) |
| --- | --- | --- |
| 1 | C1-C2-C5-N6 55°; C2-C5-N6-H23 -72°; C2-C5-C7-C8 172°; C5-C7-C8-C9 109° | 0.0 |
| 2 | C1-C2-C5-N6 171°; C2-C5-N6-H23 -72°; C2-C5-C7-C8 164°; C5-C7-C8-C9 -104° | 3.3 |
| 3 | C1-C2-C5-N6 -52°; C2-C5-N6-H23 63°; C2-C5-C7-C8 -67°; C5-C7-C8-C9 -76° | 7.7 |
| 4 | C1-C2-C5-N6 167°; C2-C5-N6-H23 55°; C2-C5-C7-C8 157°; C5-C7-C8-C9 87° | 11.6 |

## CS(=O)(=O)[C@@H]1C[C@@H]1/C=C/CC(=O)O

| conformer | shape | ΔE (kJ/mol) |
| --- | --- | --- |
| 1 | C1-S2-C5-C6 140°; C6-C7-C8-C9 152°; C8-C9-C10-C11 128°; C9-C10-C11-O12 14°; C10-C11-O13-H25 -178° | 0.0 |
| 2 | C1-S2-C5-C6 140°; C6-C7-C8-C9 152°; C8-C9-C10-C11 118°; C9-C10-C11-O12 -123°; C10-C11-O13-H25 -180° | 2.5 |
| 3 | C1-S2-C5-C6 137°; C6-C7-C8-C9 151°; C8-C9-C10-C11 -19°; C9-C10-C11-O12 -77°; C10-C11-O13-H25 -177° | 3.1 |
| 4 | C1-S2-C5-C6 139°; C6-C7-C8-C9 10°; C8-C9-C10-C11 106°; C9-C10-C11-O12 174°; C10-C11-O13-H25 4°; hydrogen bond O13-H···O4 1.89 Å | 8.0 |
| 5 | C1-S2-C5-C6 -92°; C6-C7-C8-C9 34°; C8-C9-C10-C11 115°; C9-C10-C11-O12 143°; C10-C11-O13-H25 3°; hydrogen bond O13-H···O3 1.95 Å | 8.1 |

## CS(=O)(=O)[C@@H]1C[C@H]1/C=C/CC(=O)O

| conformer | shape | ΔE (kJ/mol) |
| --- | --- | --- |
| 1 | C1-S2-C5-C6 -82°; C6-C7-C8-C9 -25°; C8-C9-C10-C11 -125°; C9-C10-C11-O12 -9°; C10-C11-O13-H25 179° | 0.0 |
| 2 | C1-S2-C5-C6 -80°; C6-C7-C8-C9 99°; C8-C9-C10-C11 124°; C9-C10-C11-O12 2°; C10-C11-O13-H25 -179° | 1.1 |
| 3 | C1-S2-C5-C6 148°; C6-C7-C8-C9 93°; C8-C9-C10-C11 -128°; C9-C10-C11-O12 -8°; C10-C11-O13-H25 179° | 1.7 |
| 4 | C1-S2-C5-C6 150°; C6-C7-C8-C9 97°; C8-C9-C10-C11 128°; C9-C10-C11-O12 13°; C10-C11-O13-H25 -178° | 2.1 |